Calculated proton affinities (gas phase, 298.15 K, from a machine-learned potential, ±1.9 kJ/mol)

C=CCOCS:

| ion formed | atom | proton affinity (kJ/mol) |
| --- | --- | --- |
| C=CC[OH+]CS | O | 810 |
| C=CCOC[SH2+] | S | 794 |

C=CCOC[N+](=O)[O-]:

| ion formed | atom | proton affinity (kJ/mol) |
| --- | --- | --- |
| C=CC[OH+]C[N+](=O)[O-] | O | 761 |

CC#CCOCC(C)=O:

| ion formed | atom | proton affinity (kJ/mol) |
| --- | --- | --- |
| CC#CC[OH+]CC(C)=O | O | 851 |
| CC#CCOCC(C)=[OH+] | O | 828 |